## Deprotonation enthalpies, computed (gas phase, 298.15 K, from a machine-learned potential, ±2 kJ/mol)

### O=C(O)c1cncc(S)c1

ion formed	atom	deprotonation enthalpy (kJ/mol)
O=C(O)c1cncc([S-])c1	S	1375
O=C([O-])c1cncc(S)c1	O	1391

### C#Cc1nc(F)cs1

ion formed	atom	deprotonation enthalpy (kJ/mol)
[C-]#Cc1nc(F)cs1	C	1498

### COC(=O)CN=Cc1ccc([N+](=O)[O-])cc1

ion formed	atom	deprotonation enthalpy (kJ/mol)
COC(=O)[CH-]N=Cc1ccc([N+](=O)[O-])cc1	C	1389

### CC(=O)COC(=O)CC(C)C

ion formed	atom	deprotonation enthalpy (kJ/mol)
CC(=O)[CH-]OC(=O)CC(C)C	C	1506
[CH2-]C(=O)COC(=O)CC(C)C	C	1510
CC(=O)COC(=O)[CH-]C(C)C	C	1514

### CN(C)CNCc1ccccc1

ion formed	atom	deprotonation enthalpy (kJ/mol)
CN(C)C[N-]Cc1ccccc1	N	1589

### C#Cc1cccc(Br)c1

ion formed	atom	deprotonation enthalpy (kJ/mol)
[C-]#Cc1cccc(Br)c1	C	1531